# Enthalpies of isomers (computed, gas phase, 298.15 K)

## C17H20N4O (±0.3 kcal/mol)

| isomer | relative enthalpy (kcal/mol) |
| --- | --- |
| Cc1ncc([C@H](C)[C@H]2CC[C@@H]2NC(=O)c2ccccc2)nn1 | 0.0 |
| Cc1ncc([C@H](C)[C@@H]2CC[C@H]2NC(=O)c2ccccc2)nn1 | 0.2 |
| Cc1ncc([C@H](C)[C@H]2CC[C@H]2NC(=O)c2ccccc2)nn1 | 0.2 |
| Cc1ncc([C@H](C)[C@@H]2CC[C@@H]2NC(=O)c2ccccc2)nn1 | 2.0 |

## C4H9NOSSi (±0.18 kcal/mol)

| isomer | relative enthalpy (kcal/mol) |
| --- | --- |
| C[S@](=O)/N=C/C=C/[SiH3] | 0.0 |
| C[S@](=O)/N=C/C=C\[SiH3] | 1.7 |
| C[S@](=O)/N=C\C=C\[SiH3] | 4.7 |
| C[S@](=O)/N=C\C=C/[SiH3] | 7.0 |

## C8H8N2O (±0.5 kcal/mol)

| isomer | relative enthalpy (kcal/mol) |
| --- | --- |
| OCc1nc2ccccc2[nH]1 | 0.0 |
| C=Cc1cccnc1C(N)=O | 5.7 |
| O=C1NC[C@H]1c1ccncc1 | 18.0 |
| OCc1ccc2c[nH]nc2c1 | 22.3 |
| O=Cc1cnc(C2CC2)cn1 | 36.5 |
| [N-]=[N+]=Cc1ccc(CO)cc1 | 46.1 |
| CC#Cc1ccnc(CO)n1 | 46.6 |
| COc1ccc(C=[N+]=[N-])cc1 | 52.9 |

## C9H16N2O (±0.2 kcal/mol)

| isomer | relative enthalpy (kcal/mol) |
| --- | --- |
| C1CN[C@H]2[C@H]3OCC[C@H]3N[C@@H]2C1 | 0.0 |
| C1CN[C@H]2[C@H]3OCC[C@H]3N[C@H]2C1 | 2.1 |
| C1CN[C@H]2[C@H]3OCC[C@@H]3N[C@H]2C1 | 15.4 |
| C1CN[C@H]2[C@@H]3OCC[C@H]3N[C@H]2C1 | 16.5 |

## C9H13NO2 (±0.2 kcal/mol)

| isomer | relative enthalpy (kcal/mol) |
| --- | --- |
| NC/C=C/C=C/C=C/CC(=O)O | 0.0 |
| NC/C=C/C=C/C=C\CC(=O)O | 1.1 |
| NC/C=C/C=C\C=C\CC(=O)O | 1.5 |
| NC/C=C/C=C\C=C/CC(=O)O | 2.5 |

## C5H10Cl2 (±0.3 kcal/mol)

| isomer | relative enthalpy (kcal/mol) |
| --- | --- |
| CC[C@H](Cl)CCCl | 0.0 |
| CC(C)(C)C(Cl)Cl | 1.1 |